**Vibrations, computed (gas phase, harmonic)**

**C[Si](C)(CNN)c1cnc(S)nc1NO, C7H15N5OSSi**

Vibrational wavenumbers, cm⁻¹: 35, 51, 82, 95, 114, 139, 154, 170, 175, 178, 187, 196, 206, 208, 224, 260, 311, 321, 330, 349, 363, 411, 429, 487, 502, 516, 650, 662, 686, 697, 709, 719, 747, 773, 795, 802, 814, 861, 863, 885, 923, 978, 981, 1013, 1050, 1070, 1096, 1155, 1228, 1249, 1260, 1276, 1289, 1295, 1312, 1345, 1400, 1451, 1460, 1464, 1469, 1471, 1480, 1489, 1502, 1548, 1604, 1650, 1670, 2721, 2961, 3024, 3031, 3078, 3106, 3113, 3114, 3119, 3169, 3235, 3447, 3462, 3572, 3575
Zero-point energy: 616.5 kJ/mol
Entropy at 298.15 K (vibrations below 60 cm^-1 counted as 60): 561.9 J/(mol K)
Rotational constants (GHz): 0.729, 0.298, 0.236

**CCOCC(=O)N[C@@H]1CN1, C6H12N2O2**

Vibrational wavenumbers, cm⁻¹: 28, 51, 62, 81, 102, 146, 190, 252, 289, 366, 403, 438, 520, 538, 636, 653, 825, 848, 894, 916, 929, 946, 1005, 1040, 1056, 1071, 1110, 1150, 1164, 1175, 1192, 1246, 1248, 1258, 1280, 1292, 1309, 1370, 1409, 1431, 1449, 1494, 1498, 1510, 1513, 1536, 1568, 1747, 2994, 3011, 3029, 3051, 3053, 3133, 3136, 3136, 3186, 3235, 3544, 3628
Zero-point energy: 492.7 kJ/mol
Entropy at 298.15 K (vibrations below 60 cm^-1 counted as 60): 446.0 J/(mol K)
Rotational constants (GHz): 2.180, 0.648, 0.522

**c1nc2c(o1)NCCC2, C6H8N2O**

Vibrational wavenumbers, cm⁻¹: 122, 221, 296, 338, 389, 448, 512, 626, 651, 682, 708, 779, 796, 872, 890, 937, 946, 1004, 1093, 1100, 1113, 1168, 1199, 1205, 1276, 1291, 1301, 1339, 1374, 1382, 1422, 1485, 1496, 1510, 1524, 1550, 1718, 2996, 3037, 3052, 3086, 3105, 3107, 3293, 3562
Zero-point energy: 370.8 kJ/mol
Entropy at 298.15 K (vibrations below 60 cm^-1 counted as 60): 342.3 J/(mol K)
Rotational constants (GHz): 3.461, 1.619, 1.147

**NC(=O)c1ncccc1-c1ccc(F)cc1, C12H9FN2O**

Vibrational wavenumbers, cm⁻¹: 37, 48, 65, 96, 141, 180, 242, 267, 298, 366, 402, 410, 421, 434, 464, 512, 545, 565, 582, 611, 633, 646, 687, 721, 734, 803, 822, 826, 830, 846, 854, 955, 969, 974, 1005, 1024, 1038, 1086, 1100, 1113, 1141, 1173, 1178, 1246, 1265, 1273, 1306, 1324, 1330, 1381, 1433, 1471, 1486, 1556, 1597, 1612, 1630, 1640, 1660, 1766, 3181, 3184, 3189, 3192, 3212, 3217, 3218, 3585, 3726
Zero-point energy: 493.6 kJ/mol
Entropy at 298.15 K (vibrations below 60 cm^-1 counted as 60): 473.6 J/(mol K)
Rotational constants (GHz): 1.044, 0.344, 0.277